Computed proton affinities (isolated molecules, 298.15 K, ±1.8 kJ/mol)

**COC(=O)CN=C=N**

ion formed: atom | proton affinity (kJ/mol)
- COC(=O)CN=C=[NH2+]: N | 877.3
- COC(=O)C[NH+]=C=N: N | 858.2
- COC(=[OH+])CN=C=N: O | 845.6
- C[OH+]C(=O)CN=C=N: O | 768.8

**COCN=C=N**

- COCN=C=[NH2+]: N | 867.9
- COC[NH+]=C=N: N | 849.2
- C[OH+]CN=C=N: O | 798.1

**N#CCCN=C=N**

- N#CCCN=C=[NH2+]: N | 854.1
- N#CCC[NH+]=C=N: N | 834.6
- N=C=NCCC#[NH+]: N | 796.8

**N#CCN=C=N**

- N#CCN=C=[NH2+]: N | 813.9
- N#CC[NH+]=C=N: N | 797.6
- N=C=NCC#[NH+]: N | 769.6

**N=C=NCB(O)O**

- [NH2+]=C=NCB(O)O: N | 892.4
- N=C=[NH+]CB(O)O: N | 867.6
- N=C=NCB(O)[OH2+]: O | 738.4

**N=C=NCC(=O)O**

- [NH2+]=C=NCC(=O)O: N | 865.1
- N=C=[NH+]CC(=O)O: N | 845.2
- N=C=NCC(O)=[OH+]: O | 817.4

**N=C=NCC(F)(F)F**

- [NH2+]=C=NCC(F)(F)F: N | 833.0
- N=C=[NH+]CC(F)(F)F: N | 811.9

**N=C=NCC(F)F**

- [NH2+]=C=NCC(F)F: N | 852.2
- N=C=[NH+]CC(F)F: N | 830.8

**N=C=NCC(N)=O**

- NC(=O)CN=C=[NH2+]: N | 884.5
- N=C=NCC(N)=[OH+]: O | 879.2
- N=C=[NH+]CC(N)=O: N | 863.8

**N=C=NCC1CO1**

- [NH2+]=C=NCC1CO1: N | 873.2
- N=C=[NH+]CC1CO1: N | 858.1
- N=C=NCC1C[OH+]1: O | 831.5

**N=C=NCC=O**

- [NH2+]=C=NCC=O: N | 866.5
- N=C=[NH+]CC=O: N | 843.4
- N=C=NCC=[OH+]: O | 805.4

**N=C=NCCC(=O)O**

- [NH2+]=C=NCCC(=O)O: N | 882.9
- N=C=[NH+]CCC(=O)O: N | 874.7
- N=C=NCCC(O)=[OH+]: O | 841.0